**Calculated reaction energies (isolated molecules, 298.15 K, ±0.017 to 0.04 eV)**

| reaction | type | reaction enthalpy (eV) | Gibbs energy of reaction (eV) |
| --- | --- | --- | --- |
| O=C(O)CC1CC1[SiH3] + ClCl (chlorine) = O=C(O)CC1CC1([SiH3])Cl + Cl (hydrogen chloride) | chlorination of a saturated carbon | -1.223 | -1.188 |
| O=C(O)CC1CC1[SiH3] + CN (methylamine) = CNC(=O)CC1CC1[SiH3] + O (water) | condensation of the acid with methylamine | -0.279 | -0.258 |
| O=C(O)CC1CC1[SiH3] + C (methane) = CC(=O)O (acetic acid) + CC1CC1[SiH3] | exchange of groups with methane | 0.094 | -0.009 |
| O=C(O)CC1CC1[SiH3] + [H][H] (hydrogen) = O=C(O)CCCC[SiH3] | opening of the three-membered ring with hydrogen | -1.485 | -1.149 |
| O=C(O)CC1CC1[SiH3] + C (methane) = CCC1CC1[SiH3] + O=CO (formic acid) | exchange of groups with methane | 0.400 | 0.322 |
| O=C(O)CC1CC1[SiH3] + [H][H] (hydrogen) = CC(C[SiH3])CC(=O)O | opening of the three-membered ring with hydrogen | -1.533 | -1.180 |
| O=C(O)CC1CC1[SiH3] + CO (methanol) = COC(=O)CC1CC1[SiH3] + O (water) | esterification with methanol | -0.211 | -0.154 |
| O=C(O)CC1CC1[SiH3] + ClCl (chlorine) = O=C(O)C(Cl)C1CC1[SiH3] + Cl (hydrogen chloride) | chlorination of a saturated carbon | -1.122 | -1.098 |
| O=C(O)CC1CC1c1ccc(Cl)cc1 + [H][H] (hydrogen) = CC(CCC(=O)O)c1ccc(Cl)cc1 | opening of the three-membered ring with hydrogen | -1.525 | -1.191 |
| O=C(O)CC1CC1c1ccc(Cl)cc1 + O[N+](=O)[O-] (nitric acid) = O=C(O)CC1CC1c1ccc(Cl)cc1[N+](=O)[O-] + O (water) | nitration of the aromatic ring with nitric acid | -1.202 | -1.143 |
| O=C(O)CC1CC1c1ccc(Cl)cc1 + CN (methylamine) = CNC(=O)CC1CC1c1ccc(Cl)cc1 + O (water) | condensation of the acid with methylamine | -0.307 | -0.259 |
| O=C(O)CC1CC1c1ccc(Cl)cc1 + ClCl (chlorine) = O=C(O)C(Cl)C1CC1c1ccc(Cl)cc1 + Cl (hydrogen chloride) | chlorination of a saturated carbon | -1.111 | -1.099 |
| O=C(O)CC1CC1c1ccc(Cl)cc1 + [H][H] (hydrogen) = O=C(O)CCCCc1ccc(Cl)cc1 | opening of the three-membered ring with hydrogen | -1.476 | -1.137 |
| O=C(O)CC1CC1c1ccc(Cl)cc1 + C (methane) = CC(=O)O (acetic acid) + CC1CC1c1ccc(Cl)cc1 | exchange of groups with methane | 0.105 | -0.034 |
| O=C(O)CC1CC1c1ccc(Cl)cc1 + CO (methanol) = COC(=O)CC1CC1c1ccc(Cl)cc1 + O (water) | esterification with methanol | -0.218 | -0.159 |
| O=C(O)CC1CC1c1ccc(Cl)cc1 + O[N+](=O)[O-] (nitric acid) = O=C(O)CC1CC1c1ccc(Cl)c([N+](=O)[O-])c1 + O (water) | nitration of the aromatic ring with nitric acid | -1.040 | -0.991 |
| O=CC1CC1 (formylcyclopropane) + [H][H] (hydrogen) = OCC1CC1 (hydroxymethylcyclopropane) | hydrogenation of the C=O bond | -0.642 | -0.265 |
| O=CC1CC1 (formylcyclopropane) + CO (methanol) = COC(O)C1CC1 | addition of methanol to the carbonyl group | -0.420 | 0.132 |
| O=CC1CC1 (formylcyclopropane) + CN (methylamine) = CN=CC1CC1 + O (water) | imine formation with methylamine | -0.167 | -0.109 |
| O=CC1CC1 (formylcyclopropane) + C (methane) = C=O (formaldehyde) + CC1CC1 (methylcyclopropane) | exchange of groups with methane | 0.568 | 0.521 |
| O=CC1CC1 (formylcyclopropane) + ClCl (chlorine) = O=CC1CC1Cl + Cl (hydrogen chloride) | chlorination of a saturated carbon | -1.176 | -1.159 |
| O=CC1CC1 (formylcyclopropane) + [H][H] (hydrogen) = CC(C)C=O | opening of the three-membered ring with hydrogen | -1.533 | -1.199 |
| O=CC1CC1 (formylcyclopropane) + OO (hydrogen peroxide) = O=C(O)C1CC1 (carboxycyclopropane) + O (water) | oxidation of the C(=O)-H group with hydrogen peroxide | -3.840 | -3.779 |
| O=CC1CC1 (formylcyclopropane) + O (water) = OC(O)C1CC1 | hydration of the carbonyl group | -0.216 | 0.280 |